Conformers, calculated (gas phase, atoms numbered as in the SMILES, hydrogens last, from a machine-learned potential, ±0.1 kcal/mol):

**CS/C=C\C(=O)OCS**

conformer,shape,energy above the lowest (kcal/mol)
1,C1-S2-C3-C4 180°; C3-C4-C5-O6 -1°; C4-C5-O7-C8 179°; C5-O7-C8-S9 -78°; O7-C8-S9-H17 78°,0.00
2,C1-S2-C3-C4 179°; C3-C4-C5-O6 -180°; C4-C5-O7-C8 179°; C5-O7-C8-S9 -77°; O7-C8-S9-H17 78°,1.49
3,C1-S2-C3-C4 179°; C3-C4-C5-O6 1°; C4-C5-O7-C8 180°; C5-O7-C8-S9 175°; O7-C8-S9-H17 74°,2.39
4,C1-S2-C3-C4 180°; C3-C4-C5-O6 0°; C4-C5-O7-C8 180°; C5-O7-C8-S9 -179°; O7-C8-S9-H17 179°,4.93

17
CS/C=C\C(=O)OCS conformer 1, 0.00 kcal/mol
C -0.8483 1.3848 -3.3765
S -0.5464 1.2874 -1.5980
C -0.3220 -0.4222 -1.4750
C -0.0544 -1.1182 -0.3547
C 0.0793 -0.4576 0.9378
O -0.0193 0.7366 1.1194
O 0.3254 -1.3399 1.9305
C 0.4790 -0.7520 3.2208
S 2.0829 0.0167 3.4913
H 0.0114 1.0274 -3.9372
H -1.7399 0.8278 -3.6526
H -1.0050 2.4363 -3.6029
H -0.4119 -0.9608 -2.4103
H 0.0670 -2.1892 -0.3961
H -0.3101 -0.0260 3.3883
H 0.4022 -1.5744 3.9231
H 1.8100 1.1233 2.7922

17
CS/C=C\C(=O)OCS conformer 2, 1.49 kcal/mol
C -2.1192 1.5880 -2.2157
S -1.1754 0.3842 -1.2581
C -0.4491 1.4707 -0.1205
C 0.3780 1.1916 0.9032
C 0.8638 -0.1294 1.3023
O 1.6029 -0.3310 2.2378
O 0.3924 -1.1147 0.5083
C 0.8432 -2.4265 0.8439
S 2.5239 -2.7820 0.3133
H -1.4624 2.3316 -2.6593
H -2.8768 2.0670 -1.6013
H -2.6080 1.0306 -3.0104
H -0.7124 2.5096 -0.2806
H 0.7416 2.0023 1.5159
H 0.1912 -3.1003 0.2990
H 0.7515 -2.5798 1.9141
H 3.1147 -2.1119 1.3082

17
CS/C=C\C(=O)OCS conformer 3, 2.39 kcal/mol
C 1.5999 -0.4042 -3.5601
S 1.5135 -0.3304 -1.7572
C -0.1589 0.0806 -1.6028
C -0.8358 0.2685 -0.4555
C -0.1861 0.1320 0.8438
O 0.9809 -0.1425 1.0129
O -1.0502 0.3512 1.8601
C -0.4594 0.2255 3.1578
S -1.6489 0.6826 4.4109
H 0.9478 -1.1813 -3.9503
H 2.6290 -0.6513 -3.8073
H 1.3526 0.5572 -4.0025
H -0.6877 0.1931 -2.5412
H -1.8832 0.5259 -0.4781
H -0.1036 -0.7904 3.3004
H 0.3829 0.9076 3.2487
H -2.3929 -0.4242 4.3203

17
CS/C=C\C(=O)OCS conformer 4, 4.93 kcal/mol
C 0.3796 2.1926 3.2675
S -0.2893 0.9659 2.1225
C 0.8267 1.2002 0.8233
C 0.8397 0.5435 -0.3509
C -0.1442 -0.4885 -0.6553
O -1.0357 -0.8449 0.0806
O 0.0532 -1.0201 -1.8838
C -0.8838 -2.0357 -2.2277
S -0.3646 -2.5644 -3.8794
H 0.3271 3.1916 2.8425
H 1.4023 1.9505 3.5440
H -0.2449 2.1540 4.1564
H 1.5799 1.9575 1.0020
H 1.5869 0.7721 -1.0947
H -1.8898 -1.6251 -2.2387
H -0.8263 -2.8528 -1.5140
H -1.3168 -3.4962 -3.9943

**CS/C=C/C(=O)OCc1ccncc1**

conformer,shape,energy above the lowest (kcal/mol)
1,C1-S2-C3-C4 -175°; C3-C4-C5-O6 1°; C4-C5-O7-C8 -179°; C5-O7-C8-C9 85°; O7-C8-C9-C10 81°,0.00
2,C1-S2-C3-C4 -179°; C3-C4-C5-O6 -1°; C4-C5-O7-C8 -178°; C5-O7-C8-C9 81°; O7-C8-C9-C10 69°,0.04
3,C1-S2-C3-C4 176°; C3-C4-C5-O6 -2°; C4-C5-O7-C8 -178°; C5-O7-C8-C9 80°; O7-C8-C9-C10 68°,0.05
4,C1-S2-C3-C4 -175°; C3-C4-C5-O6 4°; C4-C5-O7-C8 178°; C5-O7-C8-C9 -76°; O7-C8-C9-C10 126°,0.17
5,C1-S2-C3-C4 174°; C3-C4-C5-O6 -3°; C4-C5-O7-C8 -178°; C5-O7-C8-C9 76°; O7-C8-C9-C10 43°,0.18

**CSCOC(=O)/C=C/Cl**

conformer,shape,energy above the lowest (kcal/mol)
1,C1-S2-C3-O4 -70°; S2-C3-O4-C5 -178°; C3-O4-C5-O6 0°; O4-C5-C7-C8 179°,0.00
2,C1-S2-C3-O4 -71°; S2-C3-O4-C5 179°; C3-O4-C5-O6 0°; O4-C5-C7-C8 -2°,0.32
3,C1-S2-C3-O4 180°; S2-C3-O4-C5 180°; C3-O4-C5-O6 0°; O4-C5-C7-C8 180°,3.05
4,C1-S2-C3-O4 180°; S2-C3-O4-C5 180°; C3-O4-C5-O6 0°; O4-C5-C7-C8 0°,3.34

16
CSCOC(=O)/C=C/Cl conformer 1, 0.00 kcal/mol
C 2.6710 0.8065 -1.3420
S 2.8142 -0.5037 -0.1146
C 1.1458 -1.1114 -0.1632
O 0.2563 -0.1385 0.4162
C -1.0316 -0.5252 0.4547
O -1.4249 -1.5917 0.0514
C -1.8706 0.5326 1.0545
C -3.1820 0.3277 1.1482
Cl -4.2542 1.4797 1.8217
H 2.3650 0.3980 -2.3026
H 1.9656 1.5637 -1.0119
H 3.6559 1.2546 -1.4433
H 1.1054 -2.0331 0.4126
H 0.8280 -1.3143 -1.1841
H -1.3978 1.4386 1.4005
H -3.6462 -0.5833 0.8021

16
CSCOC(=O)/C=C/Cl conformer 2, 0.32 kcal/mol
C -1.9346 -1.6220 -1.2253
S -2.1402 -1.3858 0.5487
C -1.4248 0.2337 0.6970
O -0.0002 0.1519 0.5107
C 0.6362 1.3362 0.5913
O 0.0762 2.3830 0.8033
C 2.0937 1.2199 0.3950
C 2.6935 0.0476 0.1953
Cl 4.3881 -0.0887 -0.0271
H -2.3628 -2.5911 -1.4670
H -2.4658 -0.8497 -1.7771
H -0.8817 -1.6200 -1.4931
H -1.8396 0.9178 -0.0404
H -1.6429 0.6090 1.6943
H 2.6445 2.1473 0.4304
H 2.1604 -0.8893 0.1641

16
CSCOC(=O)/C=C/Cl conformer 3, 3.05 kcal/mol
C 1.4367 -3.2062 0.9956
S 0.4817 -1.8384 1.6724
C 0.4292 -0.8700 0.1567
O -0.3171 0.3020 0.4803
C -0.4589 1.1623 -0.5463
O 0.0016 0.9722 -1.6437
C -1.2443 2.3391 -0.1265
C -1.4817 3.2966 -1.0199
Cl -2.3769 4.7078 -0.6504
H 0.9013 -3.6913 0.1823
H 1.5750 -3.9208 1.8023
H 2.4122 -2.8692 0.6516
H -0.0694 -1.4178 -0.6418
H 1.4316 -0.5938 -0.1675
H -1.6013 2.3897 0.8903
H -1.1199 3.2376 -2.0353

16
CSCOC(=O)/C=C/Cl conformer 4, 3.34 kcal/mol
C -1.1519 0.9723 -3.1181
S 0.1665 1.0911 -1.8979
C -0.5983 0.0126 -0.6768
O 0.3209 -0.0325 0.4123
C -0.0858 -0.8007 1.4434
O -1.1313 -1.3996 1.4514
C 0.8826 -0.8287 2.5539
C 2.0317 -0.1563 2.5118
Cl 3.1596 -0.1897 3.8018
H -1.2807 -0.0543 -3.4543
H -2.0887 1.3549 -2.7188
H -0.8524 1.5854 -3.9638
H -0.7495 -0.9884 -1.0782
H -1.5532 0.4149 -0.3418
H 0.6005 -1.4305 3.4040
H 2.3301 0.4494 1.6709

**CSCOC(=O)/C=C\Cl**

conformer,shape,energy above the lowest (kcal/mol)
1,C1-S2-C3-O4 -80°; S2-C3-O4-C5 98°; C3-O4-C5-O6 0°; O4-C5-C7-C8 180°,0.00
2,C1-S2-C3-O4 -81°; S2-C3-O4-C5 97°; C3-O4-C5-O6 -1°; O4-C5-C7-C8 -176°,0.00
3,C1-S2-C3-O4 -71°; S2-C3-O4-C5 178°; C3-O4-C5-O6 1°; O4-C5-C7-C8 177°,0.77
4,C1-S2-C3-O4 66°; S2-C3-O4-C5 178°; C3-O4-C5-O6 -2°; O4-C5-C7-C8 -8°,1.05

16
CSCOC(=O)/C=C\Cl conformer 1, 0.00 kcal/mol
C 1.1301 2.1185 1.0153
S -0.6476 2.3556 1.2031
C -1.2078 0.6662 1.3549
O -1.3175 -0.0222 0.1006
C -0.2804 -0.8205 -0.2352
O 0.6985 -0.9844 0.4465
C -0.5531 -1.4357 -1.5479
C 0.2477 -2.2817 -2.1995
Cl 1.7646 -2.8551 -1.6640
H 1.3657 1.6085 0.0867
H 1.5342 1.5592 1.8545
H 1.5655 3.1148 0.9993
H -0.5584 0.1036 2.0198
H -2.2183 0.7132 1.7485
H -1.4857 -1.1647 -2.0198
H -0.0374 -2.6753 -3.1629

16
CSCOC(=O)/C=C\Cl conformer 2, 0.00 kcal/mol
C 2.1758 -1.0680 -1.0299
S 2.6995 0.3613 -0.0624
C 1.4383 0.4109 1.2015
O 0.2152 1.0385 0.7888
C -0.7669 0.2079 0.3753
O -0.6653 -0.9911 0.3295
C -1.9515 1.0055 0.0056
C -3.1334 0.5193 -0.3792
Cl -3.5469 -1.1304 -0.5347
H 1.2692 -0.8587 -1.5885
H 2.0189 -1.9277 -0.3847
H 2.9882 -1.2768 -1.7218
H 1.2246 -0.5903 1.5649
H 1.8271 1.0370 1.9982
H -1.8454 2.0787 0.0620
H -3.9472 1.1840 -0.6248

16
CSCOC(=O)/C=C\Cl conformer 3, 0.77 kcal/mol
C -0.3183 -1.7491 2.5011
S -0.0307 -2.6862 0.9899
C 0.7639 -1.4170 0.0320
O -0.1973 -0.4107 -0.3306
C 0.3244 0.6238 -1.0265
O 1.4864 0.7036 -1.3306
C -0.7444 1.5928 -1.3358
C -0.5869 2.7629 -1.9580
Cl 0.8845 3.4116 -2.5327
H -0.7903 -2.4247 3.2095
H -0.9823 -0.9110 2.3091
H 0.6237 -1.3976 2.9164
H 1.5726 -0.9497 0.5904
H 1.1714 -1.8757 -0.8662
H -1.7427 1.3209 -1.0263
H -1.4340 3.4058 -2.1419

16
CSCOC(=O)/C=C\Cl conformer 4, 1.05 kcal/mol
C -1.5330 -1.5883 1.6078
S -2.3286 -0.0172 1.2306
C -0.8716 0.9743 1.0024
O -0.1646 0.5195 -0.1658
C 0.9376 1.2238 -0.4526
O 1.3027 2.1876 0.1771
C 1.6848 0.7247 -1.6243
C 1.5164 -0.3844 -2.3486
Cl 0.3276 -1.5989 -2.1443
H -0.9630 -1.9380 0.7513
H -2.3245 -2.2990 1.8307
H -0.8865 -1.4893 2.4774
H -1.1823 2.0080 0.8695
H -0.2072 0.9084 1.8620
H 2.5091 1.3655 -1.9027
H 2.1829 -0.5965 -3.1705

**CSCOC(=O)/C=C/c1ccc(Cl)cc1**

conformer,shape,energy above the lowest (kcal/mol)
1,C1-S2-C3-O4 -78°; S2-C3-O4-C5 99°; C3-O4-C5-O6 0°; O4-C5-C7-C8 -180°; C7-C8-C9-C10 2°,0.00
2,C1-S2-C3-O4 -70°; S2-C3-O4-C5 180°; C3-O4-C5-O6 0°; O4-C5-C7-C8 179°; C7-C8-C9-C10 -1°,0.73
3,C1-S2-C3-O4 -68°; S2-C3-O4-C5 -137°; C3-O4-C5-O6 -2°; O4-C5-C7-C8 -180°; C7-C8-C9-C10 0°,1.09
4,C1-S2-C3-O4 -71°; S2-C3-O4-C5 178°; C3-O4-C5-O6 0°; O4-C5-C7-C8 -4°; C7-C8-C9-C10 176°,1.22

**CSCOC(=O)/C=C\c1ccc(N)cc1**

conformer,shape,energy above the lowest (kcal/mol)
1,C1-S2-C3-O4 -78°; S2-C3-O4-C5 99°; C3-O4-C5-O6 0°; O4-C5-C7-C8 176°; C7-C8-C9-C10 -179°,0.00
2,C1-S2-C3-O4 -69°; S2-C3-O4-C5 180°; C3-O4-C5-O6 1°; O4-C5-C7-C8 177°; C7-C8-C9-C10 -179°,0.62
3,C1-S2-C3-O4 66°; S2-C3-O4-C5 174°; C3-O4-C5-O6 -7°; O4-C5-C7-C8 -50°; C7-C8-C9-C10 141°,0.67
4,C1-S2-C3-O4 -65°; S2-C3-O4-C5 -174°; C3-O4-C5-O6 7°; O4-C5-C7-C8 49°; C7-C8-C9-C10 -142°,0.93
5,C1-S2-C3-O4 -62°; S2-C3-O4-C5 -170°; C3-O4-C5-O6 3°; O4-C5-C7-C8 0°; C7-C8-C9-C10 -46°,1.16